Acidities, computed (gas phase, 298.15 K, from a machine-learned potential, ±0.5 kcal/mol)

**CP(C)c1csc(N)c1**

ion formed	atom	deprotonation enthalpy (kcal/mol)
CP(C)c1csc([NH-])c1	N	356.1

**O=C(NCC1CC1)OCS**

ion formed	atom	deprotonation enthalpy (kcal/mol)
O=C(NCC1CC1)OC[S-]	S	346.4
O=C([N-]CC1CC1)OCS	N	353.9

**CC(C)c1c[nH]c2cc(CO)ccc12**

ion formed	atom	deprotonation enthalpy (kcal/mol)
CC(C)c1c[n-]c2cc(CO)ccc12	N	345.0
CC(C)c1c[nH]c2cc(C[O-])ccc12	O	369.4

**CC(=O)Oc1cc(C(F)(F)F)ccn1**

ion formed	atom	deprotonation enthalpy (kcal/mol)
[CH2-]C(=O)Oc1cc(C(F)(F)F)ccn1	C	353.1

**CN(C)c1nc(CN)co1**

ion formed	atom	deprotonation enthalpy (kcal/mol)
CN(C)c1nc(C[NH-])co1	N	393.2

**C#CCCc1cccc(CC)c1**

ion formed	atom	deprotonation enthalpy (kcal/mol)
[C-]#CCCc1cccc(CC)c1	C	377.1

**CS(=O)C1=CC(=O)C=CC1=O**

ion formed	atom	deprotonation enthalpy (kcal/mol)
[CH2-]S(=O)C1=CC(=O)C=CC1=O	C	359.0

**CC1CCC(=O)C(C2CC2)C1**

ion formed	atom	deprotonation enthalpy (kcal/mol)
CC1CCC(=O)[C-](C2CC2)C1	C	365.1
CC1C[CH-]C(=O)C(C2CC2)C1	C	367.6

**CC(=O)C1CS1**

ion formed	atom	deprotonation enthalpy (kcal/mol)
[CH2-]C(=O)C1CS1	C	360.0
CC(=O)[C-]1CS1	C	368.2